Calculated tautomeric equilibria (gas phase, 298.15 K, from a machine-learned potential, ±1.9 kJ/mol):

tautomer A: tautomer B, ΔH (A to B) (kJ/mol), ΔG (A to B) (kJ/mol)
COCC(S)C(=O)NCS: COCC(S)=C(O)NCS, 82, 82
COCC(S)C(=O)NCS: COC=C(S)C(O)NCS, 101, 102
COCC(S)C(=O)NCS: COCC(=S)C(O)NCS, 115, 116
COCC(S)C(=O)NCS: COCC(S)C(O)=NCS, 59, 60